**Calculated bond strengths (gas phase, 298.15 K, from a machine-learned potential, ±0.4 kcal/mol)**

**CSC1C=COC=C1**

bond: radicals formed; bond dissociation enthalpy (kcal/mol)
C-H: CSC1[C]=COC=C1 + hydrogen atom, [H]; 114.5
C-H: CSC1C=[C]OC=C1 + hydrogen atom, [H]; 113.6
C-H: [CH2]SC1C=COC=C1 + hydrogen atom, [H]; 94.5
C-S: methyl radical, [CH3] + [S]C1C=COC=C1; 76.1
C-H: CS[C]1C=COC=C1 + hydrogen atom, [H]; 76.1
C-S: C[S] + [CH]1C=COC=C1; 50.3

**ClC1C=COC=C1**

C-H: ClC1[C]=COC=C1 + hydrogen atom, [H]; 115.1
C-H: ClC1C=[C]OC=C1 + hydrogen atom, [H]; 114.2
C-H: Cl[C]1C=COC=C1 + hydrogen atom, [H]; 77.8
C-Cl: chlorine atom, [Cl] + [CH]1C=COC=C1; 61.3